Calculated conformers of C[C@@]1(Cl)CC[C@@H](C=O)[C@](CO)(S(C)(=O)=O)N[C@@H](B(O)O)N1 (gas phase, atoms numbered as in the SMILES, hydrogens last, ±0.004 eV)

conformer: shape | energy above the lowest (eV)
1: C5-C6-C7-O8 51°; C6-C9-C10-O11 164°; C9-C10-O11-H33 -84°; C6-C9-S12-C13 174°; N16-C17-B18-O19 -171° | 0.000
2: C5-C6-C7-O8 50°; C6-C9-C10-O11 170°; C9-C10-O11-H33 -164°; C6-C9-S12-C13 177°; N16-C17-B18-O19 171° | 0.102
3: C5-C6-C7-O8 -107°; C6-C9-C10-O11 75°; C9-C10-O11-H33 47°; C6-C9-S12-C13 -45°; N16-C17-B18-O19 -170°; hydrogen bond O11-H···N16 2.19 Å; hydrogen bond N16-H···O20 2.21 Å | 0.150
4: C5-C6-C7-O8 -122°; C6-C9-C10-O11 178°; C9-C10-O11-H33 81°; C6-C9-S12-C13 -19°; N16-C17-B18-O19 -154°; hydrogen bond N16-H···O20 2.29 Å | 0.166
5: C5-C6-C7-O8 27°; C6-C9-C10-O11 173°; C9-C10-O11-H33 173°; C6-C9-S12-C13 -45°; N16-C17-B18-O19 -32°; hydrogen bond N16-H···O14 2.19 Å; hydrogen bond O19-H···O14 2.11 Å; hydrogen bond N21-H···O20 2.28 Å | 0.222